Geometry (computed, isolated molecules, Å, at the energy minimum)

12
C4H6OS
C 0.4327 0.3780 -0.6062
C -0.8351 -1.8979 0.2061
C 0.7132 0.9487 0.7198
H -0.5892 2.3940 -0.3083
O 0.9705 0.7261 1.8662
H 1.1884 2.5095 -0.7440
C 0.3844 1.9242 -0.3198
H -0.0562 -2.5168 -0.2314
H 1.2547 0.0336 -1.2222
S -1.1337 -0.4327 -0.8034
H -0.5628 -1.6087 1.2176
H -1.7669 -2.4580 0.2256
SMILES: CS[C@H]1CC1=O

15
C5H6ClN3
H -1.4027 -1.5568 -1.1333
Cl 0.8411 -1.9529 -2.0714
C -0.0202 0.8263 0.6401
C 2.3435 0.7134 0.2765
H 1.4122 2.0558 1.6636
H -3.3276 -0.2329 -0.3402
N -2.4914 -0.4131 0.1950
N -1.4328 -0.6420 -0.7086
H -0.8928 1.2325 1.1272
C 0.9875 -0.6749 -0.8963
C 1.2600 1.2761 0.9320
C -0.1873 -0.1799 -0.3081
H -2.6480 -1.2266 0.7786
H 3.3555 1.0352 0.4756
N 2.2028 -0.2601 -0.6307
SMILES: NNc1cccnc1Cl

36
C12H17F3N2OS
O -0.4514 0.3011 0.6834
F 1.8768 0.9164 -1.2303
C -0.3713 -2.1707 -3.5787
H 0.2544 -1.2203 1.8815
H -0.6096 0.0088 3.9127
H -1.5261 0.4481 -3.2295
H 2.9556 -0.1682 2.7788
F 1.0876 1.0879 -3.2285
C -0.8123 -0.4984 -0.3868
C 2.0803 0.0291 3.3995
H -0.8225 -1.5567 -0.1135
C -2.0986 -0.0689 -1.1047
C -0.0335 -0.3662 -1.7543
C 1.4707 2.0098 2.0053
C 0.9690 0.6920 2.5900
H 1.7457 -0.9160 3.8301
C -1.4120 -0.3149 -2.4582
H -0.4408 -3.2437 -3.7339
H -1.0541 1.3993 2.9172
H 0.7001 2.4870 1.4022
F 0.0363 1.9852 -1.5860
N -3.7522 -2.1149 -4.1964
H -0.1295 -1.6673 -4.5167
C -0.2435 0.9425 3.4822
H 2.3447 1.8477 1.3731
C 0.5953 -0.2636 1.4674
H 1.7536 2.6920 2.8077
H 2.3890 0.6801 4.2176
H -2.9986 -0.6444 -0.9077
C -2.7482 -1.8946 -3.6549
H 1.4704 -0.4546 0.8365
H 0.0240 1.6101 4.3017
N -1.6071 -1.6636 -2.9874
C 0.7508 0.9136 -1.9459
H -2.2809 0.9909 -0.9475
S 0.8881 -1.8146 -2.3258
SMILES: CC(C)(C)CO[C@H]1C[C@@H]2N(C#N)CS[C@]12C(F)(F)F